Computed conformers of CN(/C=N/O)[C@]1(N)CC[C@H](CN)C[C@H]([C@H](O)c2nccs2)S1 (isolated molecules, atoms numbered as in the SMILES, hydrogens last, machine-learned potential, ±0.1 kcal/mol):

| conformer | shape | relative energy (kcal/mol) |
| --- | --- | --- |
| 1 | C1-N2-C3-N4 7°; C3-N4-O5-H27 180°; C1-N2-C6-N7 -179°; N2-C6-N7-H28 60°; C9-C10-C11-N12 175° | 0.00 |
| 2 | C1-N2-C3-N4 4°; C3-N4-O5-H27 177°; C1-N2-C6-N7 -48°; N2-C6-N7-H28 71°; C9-C10-C11-N12 173° | 2.21 |
| 3 | C1-N2-C3-N4 8°; C3-N4-O5-H27 178°; C1-N2-C6-N7 -47°; N2-C6-N7-H28 65°; C9-C10-C11-N12 56°; hydrogen bond O16-H···N18 1.99 Å | 2.33 |
| 4 | C1-N2-C3-N4 3°; C3-N4-O5-H27 -179°; C1-N2-C6-N7 -47°; N2-C6-N7-H28 -65°; C9-C10-C11-N12 64° | 2.43 |
| 5 | C1-N2-C3-N4 0°; C3-N4-O5-H27 -178°; C1-N2-C6-N7 -52°; N2-C6-N7-H28 58°; C9-C10-C11-N12 62°; hydrogen bond O16-H···N18 2.02 Å | 2.57 |